Distorted molecules: calculated positions (pm), displacements from the relaxed shape (pm), forces (nN, ±0.014) and work on the way back, half of force times distance (zJ); atoms in the order of the SMILES, hydrogens last

CO[C@@](O)(CC#N)CC(C)=O

atom	x (pm)	y (pm)	z (pm)	dx (pm)	dy (pm)	dz (pm)	Fx (nN)	Fy (nN)	Fz (nN)	work (zJ)
C1	-209.4	59.0	-95.7	3.2	-6.4	4.7	-2.661	3.610	-3.670	24
O2	-95.6	-5.5	-57.3	3.6	-0.9	-5.8	1.053	0.375	2.874	7
C3	-0.8	82.8	14.9	-0.5	7.6	5.8	1.737	-6.138	-5.666	40
O4	50.2	173.1	-77.5	0.6	0.4	-0.5	0.978	0.384	-0.220	0
C5	-56.2	152.0	132.5	-1.4	-1.6	3.4	-0.009	2.254	-0.579	3
C6	-127.9	64.3	225.0	-3.2	-3.6	0.7	-0.354	0.139	0.531	-1
N7	-189.3	-0.3	299.5	-10.4	1.2	0.3	0.676	0.464	-0.706	3
C8	103.8	-23.3	48.3	-3.2	1.7	-2.6	0.858	-1.302	0.501	3
C9	163.6	-104.8	-66.0	5.4	-5.0	4.7	-2.439	4.123	-3.461	25
C10	153.1	-251.6	-67.1	-2.0	-2.3	-0.6	2.940	2.702	2.206	7
O11	199.6	-42.9	-166.8	0.7	-4.6	0.8	0.394	-0.769	1.384	-2
H12	-182.7	149.4	-159.5	0.0	-1.6	1.3	-0.403	-1.204	1.188	-2
H13	-278.9	97.7	-17.6	-1.7	-0.5	1.1	0.922	-1.033	-0.107	1
H14	-267.3	-2.9	-166.5	0.3	2.3	-4.6	0.467	-0.148	1.030	2
H15	112.3	125.2	-140.9	2.9	-1.9	-2.5	-1.642	0.541	1.954	5
H16	32.6	203.9	175.8	4.6	0.5	-3.3	-1.653	-0.360	0.244	4
H17	-123.7	225.7	83.7	-1.3	-5.2	-9.4	0.366	-0.172	1.587	7
H18	71.9	-93.4	122.2	6.1	0.4	-2.4	-1.306	-0.540	0.942	5
H19	183.9	26.4	94.3	-6.6	-2.8	-1.3	2.284	1.404	1.030	10
H20	53.5	-275.5	-63.1	2.4	5.5	-6.3	-3.811	-1.282	0.574	10
H21	198.7	-285.6	-153.1	-0.3	5.3	3.4	1.439	-1.473	-2.750	9
H22	207.5	-279.9	20.2	-0.3	5.2	-1.7	0.164	-1.572	1.114	5

Sum of the work: 166 zJ. Energy above the relaxed shape: 166 zJ

CC(C)c1ccc(C2CC2)s1

atom	x (pm)	y (pm)	z (pm)	dx (pm)	dy (pm)	dz (pm)	Fx (nN)	Fy (nN)	Fz (nN)	work (zJ)
C1	-125.6	194.5	248.9	-1.5	-2.2	1.0	-1.180	2.371	-1.616	3
C2	-63.0	61.0	246.5	-3.4	2.6	3.7	2.859	-2.039	-3.060	13
C3	-161.1	-47.3	273.9	1.6	3.1	1.0	-1.387	-3.308	-0.665	7
C4	10.2	32.5	111.8	0.8	-1.0	-0.1	-1.700	0.841	2.151	1
C5	139.9	-2.8	92.4	0.8	0.3	1.8	-1.184	-0.267	-1.585	2
C6	167.1	-23.1	-48.4	-3.9	-1.9	-1.3	5.399	-0.439	3.044	12
C7	64.7	4.9	-125.9	-0.2	3.6	4.2	-2.953	-0.329	-4.487	10
C8	59.4	-6.8	-276.1	0.2	-0.8	1.4	0.162	0.153	1.667	-1
C9	145.0	-107.2	-347.0	1.3	0.3	2.1	-1.287	1.695	-2.149	3
C10	-3.3	-125.1	-342.4	2.1	-0.4	2.0	-1.418	0.678	-1.795	3
S11	-78.3	45.3	-36.4	-3.4	0.4	2.2	0.897	-0.001	0.076	1
H12	-168.7	209.3	346.8	-0.7	-5.4	0.8	-0.349	0.680	0.346	2
H13	-54.9	274.4	223.2	-3.9	-0.4	-4.3	-0.041	-0.290	0.674	1
H14	-205.8	206.7	170.8	-2.3	2.0	-2.7	0.852	-0.689	1.298	3
H15	16.8	50.7	318.5	-1.8	-3.1	-0.6	0.385	0.565	0.750	1
H16	-207.1	-37.3	371.5	0.3	-2.5	0.4	-0.143	0.223	0.430	0
H17	-114.9	-150.6	270.4	1.9	-1.4	-0.4	-0.605	1.892	-0.012	2
H18	-243.4	-47.3	199.3	-0.8	1.5	0.7	0.716	0.049	0.580	0
H19	208.1	-17.5	172.8	-1.6	-1.2	1.4	0.734	-0.095	0.543	0
H20	270.5	-49.4	-84.2	1.8	-0.3	-0.5	-2.194	0.382	0.351	2
H21	47.0	85.6	-327.4	0.9	-3.2	0.8	-0.176	0.944	-0.439	2
H22	188.6	-77.0	-442.1	-0.3	1.2	0.5	-0.044	-0.241	0.600	0
H23	199.0	-172.5	-288.2	-4.1	1.4	0.2	1.891	-1.818	1.587	5
H24	-63.6	-107.6	-433.2	-1.8	-0.8	1.5	0.888	-0.068	0.904	0
H25	-44.9	-199.9	-279.8	-0.3	1.6	-0.2	-0.123	-0.889	0.805	1

Sum of the work: 74 zJ. Energy above the relaxed shape: 73 zJ